Relaxed molecules: calculated positions (bohr); atoms in the order of the SMILES, hydrogens last

ClCc1cccnc1-c1ccco1

Bonds of each atom but hydrogen, with their lengths:
Cl1: C2 3.397
C2: Cl1 3.397, C3 2.827, H14 2.052, H15 2.042
C3: C2 2.827, C4 2.632, C8 2.659
C4: C3 2.632, C5 2.616, H16 2.045
C5: C4 2.616, C6 2.625, H17 2.040
C6: C5 2.625, N7 2.506, H18 2.047
N7: C6 2.506, C8 2.541
C8: C3 2.659, N7 2.541, C9 2.758
C9: C8 2.758, C10 2.577, O13 2.577
C10: C9 2.577, C11 2.693, H19 2.030
C11: C10 2.693, C12 2.563, H20 2.032
C12: C11 2.563, O13 2.563, H21 2.029
O13: C9 2.577, C12 2.563

Angles: Cl1–C2–C3 111°, C2–C3–C4 118°, C2–C3–C8 125°, C4–C3–C8 117°, C3–C4–C5 120°, C4–C5–C6 118°, C5–C6–N7 123°, C6–N7–C8 119°, C3–C8–N7 122°, C3–C8–C9 125°, N7–C8–C9 113°, C8–C9–C10 130°, C8–C9–O13 120°, C10–C9–O13 110°, C9–C10–C11 106°, C10–C11–C12 106°, C11–C12–O13 111°, C9–O13–C12 107°

atom x y z
Cl1 1.421 -4.430 3.551
C2 3.061 -2.599 1.207
C3 1.342 -1.916 -0.931
C4 1.434 -3.391 -3.109
C5 -0.148 -2.876 -5.128
C6 -1.810 -0.858 -4.886
N7 -1.945 0.585 -2.841
C8 -0.409 0.084 -0.880
C9 -0.797 1.810 1.236
C10 -2.538 3.685 1.539
C11 -2.076 4.765 3.962
C12 -0.093 3.476 4.950
O13 0.714 1.671 3.319
H14 4.588 -3.790 0.528
H15 3.821 -0.972 2.180
H16 2.751 -4.953 -3.196
H17 -0.103 -3.996 -6.833
H18 -3.090 -0.373 -6.408
H19 -3.953 4.194 0.176
H20 -3.084 6.288 4.853
H21 0.917 3.596 6.706

CSCC(=O)OC(=O)CC1CCC1

Bonds of each atom but hydrogen, with their lengths:
C1: S2 3.406, H14 2.055, H15 2.054, H16 2.058
S2: C1 3.406, C3 3.404
C3: S2 3.404, C4 2.854, H17 2.053, H18 2.053
C4: C3 2.854, O5 2.255, O6 2.614
O5: C4 2.255
O6: C4 2.614, C7 2.603
C7: O6 2.603, O8 2.262, C9 2.830
O8: C7 2.262
C9: C7 2.830, C10 2.852, H19 2.066, H20 2.065
C10: C9 2.852, C11 2.919, C13 2.917, H21 2.060
C11: C10 2.919, C12 2.918, H22 2.063, H23 2.057
C12: C11 2.918, C13 2.918, H24 2.055, H25 2.057
C13: C10 2.917, C12 2.918, H26 2.063, H27 2.052

Angles: C1–S2–C3 99°, S2–C3–C4 113°, C3–C4–O5 124°, C3–C4–O6 117°, O5–C4–O6 118°, C4–O6–C7 121°, O6–C7–O8 123°, O6–C7–C9 110°, O8–C7–C9 127°, C7–C9–C10 113°, C9–C10–C11 118°, C9–C10–C13 119°, C11–C10–C13 88°, C10–C11–C12 88°, C11–C12–C13 88°, C10–C13–C12 88°

atom x y z
C1 3.739 1.494 6.703
S2 0.659 0.237 5.974
C3 1.553 -2.984 5.331
C4 3.413 -3.220 3.179
O5 5.367 -4.336 3.325
O6 2.922 -1.849 1.008
C7 0.481 -1.503 0.173
O8 -1.204 -2.924 0.682
C9 0.325 0.785 -1.485
C10 -2.207 1.045 -2.771
C11 -2.551 3.217 -4.690
C12 -4.169 1.406 -6.308
C13 -2.915 -0.821 -4.899
H14 4.563 0.508 8.307
H15 3.472 3.472 7.189
H16 4.994 1.365 5.077
H17 -0.178 -3.986 4.867
H18 2.436 -3.844 6.973
H19 0.737 2.412 -0.280
H20 1.859 0.676 -2.863
H21 -3.710 1.091 -1.363
H22 -0.765 3.649 -5.627
H23 -3.403 4.968 -4.027
H24 -3.960 1.498 -8.350
H25 -6.164 1.560 -5.829
H26 -1.225 -1.466 -5.891
H27 -4.065 -2.446 -4.402

CC/C=C(\CC(=O)O)C1CC1

Bonds of each atom but hydrogen, with their lengths:
C1: C2 2.887, H12 2.060, H13 2.059, H14 2.058
C2: C1 2.887, C3 2.828, H15 2.067, H16 2.060
C3: C2 2.828, C4 2.526, H17 2.052
C4: C3 2.526, C5 2.843, C9 2.808
C5: C4 2.843, C6 2.851, H18 2.061, H19 2.061
C6: C5 2.851, O7 2.271, O8 2.554
O7: C6 2.271
O8: C6 2.554, H20 1.826
C9: C4 2.808, C10 2.828, C11 2.857, H21 2.049
C10: C9 2.828, C11 2.843, H22 2.040, H23 2.039
C11: C9 2.857, C10 2.843, H24 2.040, H25 2.040

Angles: C1–C2–C3 111°, C2–C3–C4 127°, C3–C4–C5 123°, C3–C4–C9 123°, C5–C4–C9 115°, C4–C5–C6 114°, C5–C6–O7 127°, C5–C6–O8 111°, O7–C6–O8 122°, C4–C9–C10 122°, C4–C9–C11 119°, C10–C9–C11 60°, C9–C10–C11 60°, C9–C11–C10 60°

atom x y z
C1 -2.449 1.038 4.990
C2 0.301 0.657 4.199
C3 0.770 1.672 1.601
C4 1.445 0.348 -0.441
C5 1.966 -2.445 -0.354
C6 -0.384 -4.050 -0.522
O7 -2.535 -3.327 -0.437
O8 0.218 -6.522 -0.741
C9 1.670 1.496 -2.994
C10 0.169 3.768 -3.759
C11 -0.497 1.222 -4.835
H12 -2.937 3.039 4.991
H13 -3.709 0.073 3.679
H14 -2.781 0.302 6.883
H15 1.536 1.627 5.543
H16 0.767 -1.347 4.303
H17 0.434 3.683 1.366
H18 2.938 -3.008 1.374
H19 3.199 -3.007 -1.907
H20 -1.365 -7.430 -0.793
H21 3.531 1.335 -3.837
H22 1.070 5.123 -4.990
H23 -1.119 4.568 -2.395
H24 -2.189 0.329 -4.127
H25 -0.055 0.857 -6.793

B(C[C@H]1CO1)[C@@H]1CO1

Bonds of each atom but hydrogen, with their lengths:
B1: C2 2.962, C6 2.910, H9 2.254
C2: B1 2.962, C3 2.836, H10 2.075, H11 2.069
C3: C2 2.836, C4 2.760, O5 2.707, H12 2.051
C4: C3 2.760, O5 2.707, H13 2.047, H14 2.044
O5: C3 2.707, C4 2.707
C6: B1 2.910, C7 2.821, O8 2.741, H15 2.046
C7: C6 2.821, O8 2.648, H16 2.047, H17 2.048
O8: C6 2.741, C7 2.648

Angles: C2–B1–C6 123°, B1–C2–C3 116°, C2–C3–C4 123°, C2–C3–O5 116°, C4–C3–O5 59°, C3–C4–O5 59°, C3–O5–C4 61°, B1–C6–C7 115°, B1–C6–O8 118°, C7–C6–O8 57°, C6–C7–O8 60°, C6–O8–C7 63°

atom x y z
B1 -1.184 2.000 0.705
C2 -0.230 1.379 -2.030
C3 1.141 -1.084 -2.345
C4 3.473 -1.321 -3.802
O5 3.536 -1.263 -1.096
C6 -0.652 0.269 2.983
C7 -2.951 -0.566 4.388
O8 -1.302 1.194 5.480
H9 -2.455 3.829 1.052
H10 1.023 2.941 -2.572
H11 -1.812 1.491 -3.359
H12 0.001 -2.775 -2.130
H13 4.237 0.347 -4.710
H14 3.989 -3.114 -4.636
H15 0.903 -1.061 3.011
H16 -2.931 -2.444 5.201
H17 -4.788 0.169 3.858

CC(=O)O[C@H]1CC[C@H]([S@](C)=O)C1

Bonds of each atom but hydrogen, with their lengths:
C1: C2 2.834, H13 2.059, H14 2.048, H15 2.055
C2: C1 2.834, O3 2.275, O4 2.545
O3: C2 2.275
O4: C2 2.545, C5 2.733
C5: O4 2.733, C6 2.864, C12 2.870, H16 2.053
C6: C5 2.864, C7 2.903, H17 2.060, H18 2.057
C7: C6 2.903, C8 2.919, H19 2.057, H20 2.056
C8: C7 2.919, S9 3.426, C12 2.907, H21 2.061
S9: C8 3.426, C10 3.392, O11 2.805
C10: S9 3.392, H22 2.057, H23 2.053, H24 2.058
O11: S9 2.805
C12: C5 2.870, C8 2.907, H25 2.053, H26 2.064

Angles: C1–C2–O3 125°, C1–C2–O4 111°, O3–C2–O4 124°, C2–O4–C5 116°, O4–C5–C6 106°, O4–C5–C12 110°, C6–C5–C12 103°, C5–C6–C7 105°, C6–C7–C8 105°, C7–C8–S9 113°, C7–C8–C12 106°, S9–C8–C12 109°, C8–S9–C10 97°, C8–S9–O11 106°, C10–S9–O11 107°, C5–C12–C8 104°

atom x y z
C1 -5.486 -4.147 -2.740
C2 -4.863 -1.452 -2.123
O3 -5.680 0.372 -3.210
O4 -3.242 -1.321 -0.165
C5 -2.506 1.196 0.603
C6 -1.188 0.914 3.130
C7 1.444 -0.122 2.475
C8 1.923 0.689 -0.288
S9 4.672 2.705 -0.627
C10 7.015 0.386 0.174
O11 4.588 4.530 1.502
C12 -0.429 2.184 -1.114
H13 -3.778 -5.123 -3.348
H14 -6.888 -4.199 -4.232
H15 -6.187 -5.104 -1.062
H16 -4.178 2.387 0.629
H17 -1.015 2.784 3.976
H18 -2.239 -0.295 4.420
H19 2.865 0.662 3.739
H20 1.492 -2.172 2.622
H21 2.247 -0.926 -1.526
H22 6.640 -0.346 2.059
H23 8.829 1.347 0.142
H24 6.993 -1.119 -1.229
H25 -0.874 1.987 -3.108
H26 -0.162 4.188 -0.698

c1cnc([C@H]2CO2)nc1

Bonds of each atom but hydrogen, with their lengths:
C1: C2 2.622, C9 2.617, H10 2.040
C2: C1 2.622, N3 2.515, H11 2.046
N3: C2 2.515, C4 2.524
C4: N3 2.524, C5 2.809, N8 2.524
C5: C4 2.809, C6 2.767, O7 2.698, H12 2.044
C6: C5 2.767, O7 2.692, H13 2.044, H14 2.044
O7: C5 2.698, C6 2.692
N8: C4 2.524, C9 2.523
C9: C1 2.617, N8 2.523, H15 2.045

Angles: C2–C1–C9 117°, C1–C2–N3 122°, C2–N3–C4 116°, N3–C4–C5 118°, N3–C4–N8 127°, C5–C4–N8 116°, C4–C5–C6 121°, C4–C5–O7 116°, C6–C5–O7 59°, C5–C6–O7 59°, C5–O7–C6 62°, C4–N8–C9 116°, C1–C9–N8 122°

atom x y z
C1 -3.781 -2.286 -1.301
C2 -2.964 -1.785 1.140
N3 -0.802 -0.594 1.620
C4 0.563 0.081 -0.393
C5 3.002 1.394 0.071
C6 3.418 2.805 2.415
O7 4.536 0.384 2.048
N8 -0.040 -0.291 -2.815
C9 -2.227 -1.474 -3.244
H10 -5.542 -3.249 -1.667
H11 -4.075 -2.342 2.765
H12 4.009 1.919 -1.629
H13 4.726 4.375 2.401
H14 1.909 2.839 3.793
H15 -2.725 -1.777 -5.204